# Reaction energies, calculated (gas phase, 298.15 K, machine-learned potential, ±0.8 kcal/mol)

{"reaction": "CN(C=Cc1ccc(F)cc1)CO + Cl -> CN(CO)C(Cl)Cc1ccc(F)cc1", "type": "addition of hydrogen chloride to the C=C bond", "delta_h_kcal_per_mol": -14.2}
{"reaction": "CN(C=Cc1ccc(F)cc1)CO + ClCl -> CN(C=Cc1ccc(F)cc1)C(O)Cl + Cl", "type": "chlorination of a saturated carbon", "delta_h_kcal_per_mol": -34.8}
{"reaction": "CN(C=Cc1ccc(F)cc1)CO + C=CC=C -> CN(CO)C1CC=CCC1c1ccc(F)cc1", "type": "Diels-Alder reaction with 1,3-butadiene", "delta_h_kcal_per_mol": -31.7}
{"reaction": "CN(C=Cc1ccc(F)cc1)CO + ClCl -> OCN(C=Cc1ccc(F)cc1)CCl + Cl", "type": "chlorination of a saturated carbon", "delta_h_kcal_per_mol": -32.9}
{"reaction": "CN(C=Cc1ccc(F)cc1)CO + BrBr -> CN(CO)C(Br)C(Br)c1ccc(F)cc1", "type": "addition of bromine to the C=C bond", "delta_h_kcal_per_mol": -26.0}
{"reaction": "CN(C=Cc1ccc(F)cc1)CO + O -> CN(CO)CC(O)c1ccc(F)cc1", "type": "addition of water to the C=C bond", "delta_h_kcal_per_mol": -5.4}
{"reaction": "CN(C=Cc1ccc(F)cc1)CO + O[N+](=O)[O-] -> CN(C=Cc1ccc(F)c([N+](=O)[O-])c1)CO + O", "type": "nitration of the aromatic ring with nitric acid", "delta_h_kcal_per_mol": -24.0}
{"reaction": "CN(C=Cc1ccc(F)cc1)CO + O -> CN(CO)C(O)Cc1ccc(F)cc1", "type": "addition of water to the C=C bond", "delta_h_kcal_per_mol": -7.8}
{"reaction": "CN(C=Cc1ccc(F)cc1)C[N+](=O)[O-] + 3 [H][H] -> CN(C=Cc1ccc(F)cc1)CN + 2 O", "type": "reduction of the nitro group with hydrogen", "delta_h_kcal_per_mol": -105.1}
{"reaction": "CN(C=Cc1ccc(F)cc1)C[N+](=O)[O-] + Cl -> CN(C[N+](=O)[O-])C(Cl)Cc1ccc(F)cc1", "type": "addition of hydrogen chloride to the C=C bond", "delta_h_kcal_per_mol": -9.9}
{"reaction": "CN(C=Cc1ccc(F)cc1)C[N+](=O)[O-] + ClCl -> CN(C=Cc1ccc(F)cc1)C(Cl)[N+](=O)[O-] + Cl", "type": "chlorination of a saturated carbon", "delta_h_kcal_per_mol": -23.8}
{"reaction": "CN(C=Cc1ccc(F)cc1)C[N+](=O)[O-] + O -> CN(C[N+](=O)[O-])C(O)Cc1ccc(F)cc1", "type": "addition of water to the C=C bond", "delta_h_kcal_per_mol": -7.4}
{"reaction": "CN(C=Cc1ccc(F)cc1)C[N+](=O)[O-] + O[N+](=O)[O-] -> CN(C=Cc1ccc(F)cc1[N+](=O)[O-])C[N+](=O)[O-] + O", "type": "nitration of the aromatic ring with nitric acid", "delta_h_kcal_per_mol": -26.5}
{"reaction": "CN(C=Cc1ccc(F)cc1)C[N+](=O)[O-] + [H][H] -> CN(CCc1ccc(F)cc1)C[N+](=O)[O-]", "type": "hydrogenation of the C=C bond", "delta_h_kcal_per_mol": -21.0}
{"reaction": "CN(C=Cc1ccc(F)cc1)C[N+](=O)[O-] + C -> C=CN(C)C[N+](=O)[O-] + Cc1ccc(F)cc1", "type": "exchange of groups with methane", "delta_h_kcal_per_mol": 6.8}
{"reaction": "CN(C=Cc1ccc(F)cc1)C[N+](=O)[O-] + Br -> CN(CC(Br)c1ccc(F)cc1)C[N+](=O)[O-]", "type": "addition of hydrogen bromide to the C=C bond", "delta_h_kcal_per_mol": -9.1}
{"reaction": "CN(C=Cc1ccc(N)cc1)CB(O)O + Cl -> CN(CB(O)O)CC(Cl)c1ccc(N)cc1", "type": "addition of hydrogen chloride to the C=C bond", "delta_h_kcal_per_mol": -9.4}
{"reaction": "CN(C=Cc1ccc(N)cc1)CB(O)O + C=CC=C -> CN(CB(O)O)C1CC=CCC1c1ccc(N)cc1", "type": "Diels-Alder reaction with 1,3-butadiene", "delta_h_kcal_per_mol": -34.0}
{"reaction": "CN(C=Cc1ccc(N)cc1)CB(O)O + Br -> CN(CB(O)O)CC(Br)c1ccc(N)cc1", "type": "addition of hydrogen bromide to the C=C bond", "delta_h_kcal_per_mol": -11.6}
{"reaction": "CN(C=Cc1ccc(N)cc1)CB(O)O + O[N+](=O)[O-] -> CN(C=Cc1ccc(N)cc1[N+](=O)[O-])CB(O)O + O", "type": "nitration of the aromatic ring with nitric acid", "delta_h_kcal_per_mol": -29.2}
{"reaction": "CN(C=Cc1ccc(N)cc1)CB(O)O + BrBr -> CN(CB(O)O)C(Br)C(Br)c1ccc(N)cc1", "type": "addition of bromine to the C=C bond", "delta_h_kcal_per_mol": -27.6}
{"reaction": "CN(C=Cc1ccc(N)cc1)CB(O)O + ClCl -> CN(C=Cc1ccc(N)c(Cl)c1)CB(O)O + Cl", "type": "chlorination of the aromatic ring", "delta_h_kcal_per_mol": -30.9}
{"reaction": "CN(C=Cc1ccc(N)cc1)CB(O)O + [H][H] -> CN(CCc1ccc(N)cc1)CB(O)O", "type": "hydrogenation of the C=C bond", "delta_h_kcal_per_mol": -22.2}
{"reaction": "CN(C=Cc1ccc(N)cc1)CB(O)O + O[N+](=O)[O-] -> CN(C=Cc1ccc(N)c([N+](=O)[O-])c1)CB(O)O + O", "type": "nitration of the aromatic ring with nitric acid", "delta_h_kcal_per_mol": -32.7}
{"reaction": "CN(C=Cc1ccccc1)CC1CC1 + Br -> CN(CC1CC1)C(Br)Cc1ccccc1", "type": "addition of hydrogen bromide to the C=C bond", "delta_h_kcal_per_mol": -15.7}
{"reaction": "CN(C=Cc1ccccc1)CC1CC1 + ClCl -> CN(C=Cc1cccc(Cl)c1)CC1CC1 + Cl", "type": "chlorination of the aromatic ring", "delta_h_kcal_per_mol": -30.1}
{"reaction": "CN(C=Cc1ccccc1)CC1CC1 + C -> C=CN(C)CC1CC1 + Cc1ccccc1", "type": "exchange of groups with methane", "delta_h_kcal_per_mol": 7.0}
{"reaction": "CN(C=Cc1ccccc1)CC1CC1 + C=CC=C -> CN(CC1CC1)C1CC=CCC1c1ccccc1", "type": "Diels-Alder reaction with 1,3-butadiene", "delta_h_kcal_per_mol": -30.7}
{"reaction": "CN(C=Cc1ccccc1)CC1CC1 + ClCl -> CN(C=Cc1ccccc1)CC1(Cl)CC1 + Cl", "type": "chlorination of a saturated carbon", "delta_h_kcal_per_mol": -29.3}
{"reaction": "CN(C=Cc1ccccc1)CC1CC1 + O -> CN(CC1CC1)CC(O)c1ccccc1", "type": "addition of water to the C=C bond", "delta_h_kcal_per_mol": -4.2}
{"reaction": "CN(C=Cc1ccccc1)CC1CC1 + ClCl -> CN(C=Cc1ccc(Cl)cc1)CC1CC1 + Cl", "type": "chlorination of the aromatic ring", "delta_h_kcal_per_mol": -29.8}
{"reaction": "CN(C=Cc1ccccc1)CC1CC1 + Br -> CN(CC1CC1)CC(Br)c1ccccc1", "type": "addition of hydrogen bromide to the C=C bond", "delta_h_kcal_per_mol": -7.9}
{"reaction": "CN(C=Cc1ccco1)CC1CC1 + [H][H] -> CCCCN(C)C=Cc1ccco1", "type": "opening of the three-membered ring with hydrogen", "delta_h_kcal_per_mol": -36.0}
{"reaction": "CN(C=Cc1ccco1)CC1CC1 + Br -> CN(CC1CC1)C(Br)Cc1ccco1", "type": "addition of hydrogen bromide to the C=C bond", "delta_h_kcal_per_mol": -14.4}
{"reaction": "CN(C=Cc1ccco1)CC1CC1 + ClCl -> CN(C=Cc1ccc(Cl)o1)CC1CC1 + Cl", "type": "chlorination of the aromatic ring", "delta_h_kcal_per_mol": -27.0}
{"reaction": "CN(C=Cc1ccco1)CC1CC1 + BrBr -> CN(CC1CC1)C(Br)C(Br)c1ccco1", "type": "addition of bromine to the C=C bond", "delta_h_kcal_per_mol": -20.6}
{"reaction": "CN(C=Cc1ccco1)CC1CC1 + O -> CN(CC1CC1)C(O)Cc1ccco1", "type": "addition of water to the C=C bond", "delta_h_kcal_per_mol": -4.8}
{"reaction": "CN(C=Cc1ccco1)CC1CC1 + ClCl -> CN(C=Cc1occc1Cl)CC1CC1 + Cl", "type": "chlorination of the aromatic ring", "delta_h_kcal_per_mol": -27.6}
{"reaction": "CN(C=Cc1ccco1)CC1CC1 + Br -> CN(CC1CC1)CC(Br)c1ccco1", "type": "addition of hydrogen bromide to the C=C bond", "delta_h_kcal_per_mol": -5.6}
{"reaction": "CN(C=Cc1ccco1)CC1CC1 + Cl -> CN(CC1CC1)C(Cl)Cc1ccco1", "type": "addition of hydrogen chloride to the C=C bond", "delta_h_kcal_per_mol": -11.9}
{"reaction": "CN(C=Cc1ccco1)CS(C)=O + C=CC=C -> CN(CS(C)=O)C1CC=CCC1c1ccco1", "type": "Diels-Alder reaction with 1,3-butadiene", "delta_h_kcal_per_mol": -30.3}
{"reaction": "CN(C=Cc1ccco1)CS(C)=O + O[N+](=O)[O-] -> CN(C=Cc1cc([N+](=O)[O-])co1)CS(C)=O + O", "type": "nitration of the aromatic ring with nitric acid", "delta_h_kcal_per_mol": -28.1}
{"reaction": "CN(C=Cc1ccco1)CS(C)=O + ClCl -> CN(C=Cc1ccc(Cl)o1)CS(C)=O + Cl", "type": "chlorination of the aromatic ring", "delta_h_kcal_per_mol": -26.5}
{"reaction": "CN(C=Cc1ccco1)CS(C)=O + Cl -> CN(CC(Cl)c1ccco1)CS(C)=O", "type": "addition of hydrogen chloride to the C=C bond", "delta_h_kcal_per_mol": -3.7}
{"reaction": "CN(C=Cc1ccco1)CS(C)=O + Br -> CN(CS(C)=O)C(Br)Cc1ccco1", "type": "addition of hydrogen bromide to the C=C bond", "delta_h_kcal_per_mol": -13.5}
{"reaction": "CN(C=Cc1ccco1)CS(C)=O + ClCl -> CN(C=Cc1occc1Cl)CS(C)=O + Cl", "type": "chlorination of the aromatic ring", "delta_h_kcal_per_mol": -26.9}
{"reaction": "CN(C=Cc1ccco1)CS(C)=O + [H][H] -> CN(CCc1ccco1)CS(C)=O", "type": "hydrogenation of the C=C bond", "delta_h_kcal_per_mol": -19.2}
{"reaction": "CN(C=Cc1ccco1)CS(C)=O + Br -> CN(CC(Br)c1ccco1)CS(C)=O", "type": "addition of hydrogen bromide to the C=C bond", "delta_h_kcal_per_mol": -5.9}